Computed bonds broken and formed (isolated molecules, 298.15 K, bond dissociation enthalpies in kJ/mol, from a machine-learned potential, ±3 kJ/mol)

NCc1nccc(-c2ccccc2)n1 + Cl → NCCl + c1ccc(-c2ccncn2)cc1
Broken: C-C in NCc1nccc(-c2ccccc2)n1 395.6, Cl-H in Cl 431.1
Formed: C-Cl in NCCl 342.8, C-H in c1ccc(-c2ccncn2)cc1 453.8
ΔH = 826.7 - 796.6 = 30.1 kJ/mol